Conformers (computed, gas phase, atoms numbered as in the SMILES, hydrogens last, ±0.004 eV)

**CSC/C=C/C(=O)O**

conformer: shape | ΔE (eV)
1: C1-S2-C3-C4 67°; S2-C3-C4-C5 -112°; C4-C5-C6-O7 -2°; C5-C6-O8-H16 -180° | 0.000
2: C1-S2-C3-C4 -71°; S2-C3-C4-C5 -114°; C4-C5-C6-O7 0°; C5-C6-O8-H16 -180° | 0.064
3: C1-S2-C3-C4 169°; S2-C3-C4-C5 114°; C4-C5-C6-O7 0°; C5-C6-O8-H16 180° | 0.079
4: C1-S2-C3-C4 72°; S2-C3-C4-C5 116°; C4-C5-C6-O7 -179°; C5-C6-O8-H16 -180° | 0.080
5: C1-S2-C3-C4 170°; S2-C3-C4-C5 115°; C4-C5-C6-O7 -179°; C5-C6-O8-H16 180° | 0.087

**CSC/C=C\C(=O)O**

1: C1-S2-C3-C4 -69°; S2-C3-C4-C5 108°; C4-C5-C6-O7 -6°; C5-C6-O8-H16 180° | 0.000
2: C1-S2-C3-C4 -69°; S2-C3-C4-C5 109°; C4-C5-C6-O7 178°; C5-C6-O8-H16 180° | 0.075

**CSC/C=C\C(F)(F)F**

1: C1-S2-C3-C4 68°; S2-C3-C4-C5 -121°; C4-C5-C6-F7 -178° | 0.000
2: C1-S2-C3-C4 -171°; S2-C3-C4-C5 -118°; C4-C5-C6-F7 178° | 0.088
3: C1-S2-C3-C4 -72°; S2-C3-C4-C5 -117°; C4-C5-C6-F7 180° | 0.092
4: C1-S2-C3-C4 63°; S2-C3-C4-C5 91°; C4-C5-C6-F7 -122° | 0.126

**CSC/C=C/C1CC1**

1: C1-S2-C3-C4 67°; S2-C3-C4-C5 -112°; C4-C5-C6-C7 -23° | 0.000
2: C1-S2-C3-C4 -66°; S2-C3-C4-C5 114°; C4-C5-C6-C7 -90° | 0.007
3: C1-S2-C3-C4 71°; S2-C3-C4-C5 114°; C4-C5-C6-C7 -146° | 0.036
4: C1-S2-C3-C4 -170°; S2-C3-C4-C5 -113°; C4-C5-C6-C7 -90° | 0.066
5: C1-S2-C3-C4 72°; S2-C3-C4-C5 114°; C4-C5-C6-C7 19° | 0.077

**CSC/C=C\C1CC1**

1: C1-S2-C3-C4 -65°; S2-C3-C4-C5 108°; C4-C5-C6-C7 146° | 0.000
2: C1-S2-C3-C4 172°; S2-C3-C4-C5 93°; C4-C5-C6-C7 142° | 0.068
3: C1-S2-C3-C4 67°; S2-C3-C4-C5 -109°; C4-C5-C6-C7 -133° | 0.088
4: C1-S2-C3-C4 -172°; S2-C3-C4-C5 -108°; C4-C5-C6-C7 47° | 0.116
5: C1-S2-C3-C4 66°; S2-C3-C4-C5 106°; C4-C5-C6-C7 -122° | 0.134

**CSC/C=C/CCO**

1: C1-S2-C3-C4 62°; S2-C3-C4-C5 -113°; C4-C5-C6-C7 -122°; C5-C6-C7-O8 62°; C6-C7-O8-H20 178° | 0.000
2: C1-S2-C3-C4 67°; S2-C3-C4-C5 -113°; C4-C5-C6-C7 -120°; C5-C6-C7-O8 -62°; C6-C7-O8-H20 180° | 0.001
3: C1-S2-C3-C4 174°; S2-C3-C4-C5 113°; C4-C5-C6-C7 107°; C5-C6-C7-O8 -64°; C6-C7-O8-H20 53° | 0.009
4: C1-S2-C3-C4 67°; S2-C3-C4-C5 -114°; C4-C5-C6-C7 -116°; C5-C6-C7-O8 -175°; C6-C7-O8-H20 -64° | 0.012
5: C1-S2-C3-C4 66°; S2-C3-C4-C5 -115°; C4-C5-C6-C7 -111°; C5-C6-C7-O8 -62°; C6-C7-O8-H20 71° | 0.017